Conformers of Cc1cnc2c(c1)C[C@H](CSc1ccccc1)CO2, calculated (isolated molecules, atoms numbered as in the SMILES, hydrogens last, ±0.004 eV)

{"conformer": "1", "shape": "C8-C9-C10-S11 56°; C9-C10-S11-C12 -89°; C10-S11-C12-C13 -52°", "relative_energy_ev": 0.000}
{"conformer": "2", "shape": "C8-C9-C10-S11 64°; C9-C10-S11-C12 63°; C10-S11-C12-C13 -116°", "relative_energy_ev": 0.059}
{"conformer": "3", "shape": "C8-C9-C10-S11 176°; C9-C10-S11-C12 -64°; C10-S11-C12-C13 -63°", "relative_energy_ev": 0.073}
{"conformer": "4", "shape": "C8-C9-C10-S11 172°; C9-C10-S11-C12 -65°; C10-S11-C12-C13 -75°", "relative_energy_ev": 0.086}